Conformers (calculated, gas phase, atoms numbered as in the SMILES, hydrogens last, ±0.4 kJ/mol)

**C#CC1(C#C)C[C@H](O)CCO1**

conformer: shape, relative energy (kJ/mol)
1: C6-C7-O8-H17 63°; C2 on C3 equatorial; C4 on C3 axial; O8 on C7 equatorial, 0.0
2: C6-C7-O8-H17 180°; C2 on C3 equatorial; C4 on C3 axial; O8 on C7 equatorial, 0.7
3: C6-C7-O8-H17 -43°; C2 on C3 axial; C4 on C3 equatorial; O8 on C7 axial, 1.1
4: C6-C7-O8-H17 178°; C2 on C3 axial; C4 on C3 equatorial; O8 on C7 axial, 10.7
5: C6-C7-O8-H17 -64°; hydrogen bond O8-H···O11 2.27 Å, 18.5

**C#CC1(C#C)CN(C(C)C)CS1**

1: C6-N7-C8-C9 -170°, 0.0
2: C6-N7-C8-C9 60°, 9.2
3: C6-N7-C8-C9 146°, 10.2
4: C6-N7-C8-C9 52°, 12.3
5: C6-N7-C8-C9 170°, 12.5

**C#C[C@]1(C#C[C@H]2CCC[C@H]2SC(N)=O)C[C@H]2[C@H](C)[C@H]2C1**

1: C9-C10-S11-C12 -160°; C10-S11-C12-N13 -157°; S11-C12-N13-H30 33°, 0.0
2: C9-C10-S11-C12 -164°; C10-S11-C12-N13 -179°; S11-C12-N13-H30 -170°, 1.2
3: C9-C10-S11-C12 -86°; C10-S11-C12-N13 177°; S11-C12-N13-H30 170°, 3.3
4: C9-C10-S11-C12 -83°; C10-S11-C12-N13 180°; S11-C12-N13-H30 -171°, 3.5
5: C9-C10-S11-C12 -76°; C10-S11-C12-N13 174°; S11-C12-N13-H30 12°, 5.8

**C#C[C@]1(C#C[C@H]2CCC[C@@H]2SC(N)=O)C[C@H]2[C@H](C)[C@H]2C1**

1: C9-C10-S11-C12 84°; C10-S11-C12-N13 -180°; S11-C12-N13-H30 -16°, 0.0
2: C9-C10-S11-C12 86°; C10-S11-C12-N13 178°; S11-C12-N13-H30 -19°, 0.1
3: C9-C10-S11-C12 -59°; C10-S11-C12-N13 179°; S11-C12-N13-H30 -13°, 1.5
4: C9-C10-S11-C12 -60°; C10-S11-C12-N13 180°; S11-C12-N13-H30 170°, 1.5
5: C9-C10-S11-C12 -59°; C10-S11-C12-N13 178°; S11-C12-N13-H30 14°, 10.2

**C#C[C@]1(C#C[C@H]2NCCO2)C[C@H]2CCOC[C@H]2C[C@@H]1OCC**

1: C18-C19-O20-C21 131°; C19-O20-C21-C22 -178°, 0.0
2: C18-C19-O20-C21 129°; C19-O20-C21-C22 176°, 6.4
3: C18-C19-O20-C21 98°; C19-O20-C21-C22 82°, 7.5
4: C18-C19-O20-C21 130°; C19-O20-C21-C22 177°, 9.9
5: C18-C19-O20-C21 95°; C19-O20-C21-C22 180°, 17.6

**C#C[C@]1(C#C[C@H]2NCCO2)C[C@H]2CCOC[C@@H]2C[C@H]1OCC**

1: C18-C19-O20-C21 -126°; C19-O20-C21-C22 -178°; C2 on C3 axial; C4 on C3 equatorial; C13 on C12 equatorial; C16 on C17 equatorial; O20 on C19 axial; C11 on C12 equatorial; C18 on C17 equatorial, 0.0
2: C18-C19-O20-C21 -97°; C19-O20-C21-C22 -84°; C2 on C3 axial; C4 on C3 equatorial; C13 on C12 equatorial; C16 on C17 equatorial; O20 on C19 axial; C11 on C12 equatorial; C18 on C17 equatorial, 7.3
3: C18-C19-O20-C21 -77°; C19-O20-C21-C22 116°; C2 on C3 axial; C4 on C3 equatorial; C13 on C12 equatorial; C16 on C17 equatorial; O20 on C19 axial; C11 on C12 equatorial; C18 on C17 equatorial, 12.3
4: C18-C19-O20-C21 -91°; C19-O20-C21-C22 180°; C2 on C3 axial; C4 on C3 equatorial; C13 on C12 equatorial; C16 on C17 equatorial; O20 on C19 axial; C11 on C12 equatorial; C18 on C17 equatorial, 20.2